Calculated conformers (gas phase, atoms numbered as in the SMILES, hydrogens last, ±0.4 kJ/mol)

C(=C/[C@@H]1OCC[C@@H]2NCCC[C@H]21)/c1ccnnc1:

| conformer | shape | relative energy (kJ/mol) |
| --- | --- | --- |
| 1 | C1-C2-C3-O4 -98°; C2-C1-C13-C14 -142°; C2 on C3 equatorial; N8 on C7 equatorial; C11 on C12 equatorial; C6 on C7 equatorial; C3 on C12 equatorial | 0.00 |
| 2 | C1-C2-C3-O4 -116°; C2-C1-C13-C14 136°; C2 on C3 equatorial; N8 on C7 equatorial; C11 on C12 equatorial; C6 on C7 equatorial; C3 on C12 equatorial | 1.45 |
| 3 | C1-C2-C3-O4 -127°; C2-C1-C13-C14 -131°; C2 on C3 equatorial; N8 on C7 equatorial; C11 on C12 equatorial; C6 on C7 equatorial; C3 on C12 equatorial | 2.81 |
| 4 | C1-C2-C3-O4 -134°; C2-C1-C13-C14 -127°; C2 on C3 equatorial; N8 on C7 equatorial; C11 on C12 equatorial; C6 on C7 equatorial; C3 on C12 equatorial | 3.16 |
| 5 | C1-C2-C3-O4 -132°; C2-C1-C13-C14 54°; C2 on C3 equatorial; N8 on C7 equatorial; C11 on C12 equatorial; C6 on C7 equatorial; C3 on C12 equatorial | 3.25 |

C(=C/[C@@H]1OCC[C@H]2NCCC[C@H]12)/c1ccnnc1:

| conformer | shape | relative energy (kJ/mol) |
| --- | --- | --- |
| 1 | C1-C2-C3-O4 -82°; C2-C1-C13-C14 31°; C2 on C3 axial; N8 on C7 equatorial; C11 on C12 equatorial; C6 on C7 equatorial; C3 on C12 equatorial | 0.00 |
| 2 | C1-C2-C3-O4 -86°; C2-C1-C13-C14 -148°; C2 on C3 axial; N8 on C7 equatorial; C11 on C12 equatorial; C6 on C7 equatorial; C3 on C12 equatorial | 3.52 |
| 3 | C1-C2-C3-O4 -31°; C2-C1-C13-C14 -32°; C2 on C3 axial; N8 on C7 equatorial; C11 on C12 equatorial; C6 on C7 equatorial; C3 on C12 equatorial | 9.78 |
| 4 | C1-C2-C3-O4 -31°; C2-C1-C13-C14 145°; C2 on C3 axial; N8 on C7 equatorial; C11 on C12 equatorial; C6 on C7 equatorial; C3 on C12 equatorial | 11.61 |

C(=C/[C@@H]1OCCc2[nH]ccc21)/c1ccncc1:

| conformer | shape | relative energy (kJ/mol) |
| --- | --- | --- |
| 1 | C1-C2-C3-O4 -136°; C2-C1-C12-C13 -36° | 0.00 |
| 2 | C1-C2-C3-O4 -96°; C2-C1-C12-C13 37° | 1.01 |
| 3 | C1-C2-C3-O4 -88°; C2-C1-C12-C13 35° | 3.79 |
| 4 | C1-C2-C3-O4 84°; C2-C1-C12-C13 142° | 7.70 |

C(=C\[C@@H]1OCCc2[nH]ccc21)/c1ccncc1:

| conformer | shape | relative energy (kJ/mol) |
| --- | --- | --- |
| 1 | C1-C2-C3-O4 121°; C2-C1-C12-C13 9° | 0.00 |
| 2 | C1-C2-C3-O4 -126°; C2-C1-C12-C13 14° | 0.68 |
| 3 | C1-C2-C3-O4 -125°; C2-C1-C12-C13 -7° | 0.83 |
| 4 | C1-C2-C3-O4 -1°; C2-C1-C12-C13 -15° | 2.71 |
| 5 | C1-C2-C3-O4 1°; C2-C1-C12-C13 11° | 2.94 |